**Conformers of NS(=O)(=O)[C@@H]1Cc2nc[nH]c2C[C@@H]1S(=O)(=O)c1ccccc1 (calculated, gas phase, atoms numbered as in the SMILES, hydrogens last, ±0.004 eV)**

{"conformer": "1", "shape": "H23-N1-S2-O3 156°; N1-S2-C5-C6 -157°; C12-C13-S14-O15 -53°; C13-S14-C17-C18 82°; hydrogen bond N1-H···O15 2.16 Å", "relative_energy_ev": 0.000}
{"conformer": "2", "shape": "H23-N1-S2-O3 -29°; N1-S2-C5-C6 41°; C12-C13-S14-O15 -154°; C13-S14-C17-C18 92°; hydrogen bond N1-H···O15 2.09 Å", "relative_energy_ev": 0.000}
{"conformer": "3", "shape": "H23-N1-S2-O3 -100°; N1-S2-C5-C6 -151°; C12-C13-S14-O15 52°; C13-S14-C17-C18 91°; hydrogen bond N1-H···O16 2.09 Å", "relative_energy_ev": 0.017}
{"conformer": "4", "shape": "H23-N1-S2-O3 -24°; N1-S2-C5-C6 102°; C12-C13-S14-O15 -73°; C13-S14-C17-C18 -80°; hydrogen bond N1-H···O15 2.16 Å", "relative_energy_ev": 0.051}